**Isomers (computed, isolated molecules, 298.15 K)**

**C8H18N2O3S (±3 kJ/mol)**

| isomer | relative enthalpy (kJ/mol) |
| --- | --- |
| CS(=O)(=O)C[C@@]1(NO)CCCC[C@@H]1N | 215 |
| NC[C@@H]1CCCC[C@H](S(N)(=O)=O)OC1 | 130 |
| CC(C)(C)[C@@H](N)C(=O)NCS(C)(=O)=O | 29 |
| CC(C)(C)CNC(=O)[C@@H](N)S(C)(=O)=O | 17 |
| CC(=O)NCS(=O)(=O)NCC(C)(C)C | 17 |
| CC(C)(C)CNC(=O)NCS(C)(=O)=O | 0 |

**C12H16N2O4 (±1.2 kJ/mol)**

| isomer | relative enthalpy (kJ/mol) |
| --- | --- |
| CC[C@@]1(C)Cc2c([N+](=O)[O-])cnc(O)c2[C@@H](C)O1 | 0 |
| CC[C@@]1(C)Cc2c([N+](=O)[O-])cnc(O)c2[C@H](C)O1 | 0 |

**C12H13NO2 (±3 kJ/mol)**

| isomer | relative enthalpy (kJ/mol) |
| --- | --- |
| O=[N+]([O-])[C@@H]1C[C@H]1/C=C/Cc1ccccc1 | 340 |
| C/C=C/[C@@H]1C[C@H]1c1ccc([N+](=O)[O-])cc1 | 333 |
| C[C@@H]1C[C@H]1/C=C/c1ccc([N+](=O)[O-])cc1 | 325 |
| CC(=O)O/C=C/[C@@H]1C[C@H]1c1ccncc1 | 80 |
| NC(=O)/C=C\[C@@H]1C[C@@H]1Oc1ccccc1 | 75 |
| COC(=O)[C@@H]1C[C@@H]1/C=C/c1ccncc1 | 74 |
| Nc1ccc([C@@H]2C[C@H]2/C=C/C(=O)O)cc1 | 11 |
| Nc1ccc(/C=C/[C@@H]2C[C@H]2C(=O)O)cc1 | 0 |

**C7H9NO2 (±0.8 kJ/mol)**

| isomer | relative enthalpy (kJ/mol) |
| --- | --- |
| CC#CC/C(=N/C)C(=O)O | 20 |
| CC#CC/C(=N\C)C(=O)O | 0 |

**C12H12N4O3S2 (±1.3 kJ/mol)**

| isomer | relative enthalpy (kJ/mol) |
| --- | --- |
| O=C(Oc1ccc(/C=N\c2nnsn2)o1)[C@@H]1CCCCS1 | 8 |
| O=C(Oc1ccc(/C=N/c2nnsn2)o1)[C@@H]1CCCCS1 | 0 |

**C11H13NO (±2 kJ/mol)**

| isomer | relative enthalpy (kJ/mol) |
| --- | --- |
| O=Cc1cccc(NCC2CC2)c1 | 44 |
| C=CCNc1cccc(C(C)=O)c1 | 0 |